Computed conformers (isolated molecules, atoms numbered as in the SMILES, hydrogens last, machine-learned potential, ±0.1 kcal/mol)

C#C/C=C/C=C\C=C/c1ccc(N)cc1

conformer	shape	energy above the lowest (kcal/mol)
1	C3-C4-C5-C6 -179°; C5-C6-C7-C8 -172°; C7-C8-C9-C10 -145°; C11-C12-N13-H25 -26°	0.00
2	C3-C4-C5-C6 176°; C5-C6-C7-C8 -50°; C7-C8-C9-C10 -31°; C11-C12-N13-H25 157°	2.79
3	C3-C4-C5-C6 176°; C5-C6-C7-C8 -50°; C7-C8-C9-C10 -27°; C11-C12-N13-H25 -156°	3.00

C#C/C=C/C=C\C=C\c1ccc(N)cc1

conformer	shape	energy above the lowest (kcal/mol)
1	C3-C4-C5-C6 180°; C5-C6-C7-C8 -179°; C7-C8-C9-C10 -4°; C11-C12-N13-H25 -157°	0.00
2	C3-C4-C5-C6 -37°; C5-C6-C7-C8 175°; C7-C8-C9-C10 -5°; C11-C12-N13-H25 157°	3.37
3	C3-C4-C5-C6 173°; C5-C6-C7-C8 -38°; C7-C8-C9-C10 -11°; C11-C12-N13-H25 -26°	3.42
4	C3-C4-C5-C6 173°; C5-C6-C7-C8 -38°; C7-C8-C9-C10 -13°; C11-C12-N13-H25 158°	3.44

CC(=O)OC[C@H](CN)CCc1ccccc1

conformer	shape	energy above the lowest (kcal/mol)
1	C1-C2-O4-C5 -172°; C2-O4-C5-C6 81°; O4-C5-C6-C7 -169°; C5-C6-C7-N8 69°; C6-C7-N8-H25 52°	0.00
2	C1-C2-O4-C5 180°; C2-O4-C5-C6 -84°; O4-C5-C6-C7 -65°; C5-C6-C7-N8 -67°; C6-C7-N8-H25 -78°	0.29
3	C1-C2-O4-C5 -180°; C2-O4-C5-C6 -82°; O4-C5-C6-C7 -63°; C5-C6-C7-N8 -67°; C6-C7-N8-H25 -77°	0.37
4	C1-C2-O4-C5 179°; C2-O4-C5-C6 -83°; O4-C5-C6-C7 -49°; C5-C6-C7-N8 -56°; C6-C7-N8-H25 79°	0.54
5	C1-C2-O4-C5 178°; C2-O4-C5-C6 -83°; O4-C5-C6-C7 -70°; C5-C6-C7-N8 -65°; C6-C7-N8-H25 -73°	0.59

O/C=C/C=C/C=C/CCO

conformer	shape	energy above the lowest (kcal/mol)
1	H11-O1-C2-C3 1°; C2-C3-C4-C5 -179°; C4-C5-C6-C7 -179°; C6-C7-C8-C9 108°; C7-C8-C9-O10 -63°	0.00
2	H11-O1-C2-C3 0°; C2-C3-C4-C5 180°; C4-C5-C6-C7 179°; C6-C7-C8-C9 -111°; C7-C8-C9-O10 -62°	1.52
3	H11-O1-C2-C3 0°; C2-C3-C4-C5 -179°; C4-C5-C6-C7 -179°; C6-C7-C8-C9 116°; C7-C8-C9-O10 179°	1.63
4	H11-O1-C2-C3 -180°; C2-C3-C4-C5 -179°; C4-C5-C6-C7 -179°; C6-C7-C8-C9 116°; C7-C8-C9-O10 175°	2.57
5	H11-O1-C2-C3 -180°; C2-C3-C4-C5 180°; C4-C5-C6-C7 -180°; C6-C7-C8-C9 4°; C7-C8-C9-O10 -65°	3.46

O/C=C/C=C/C=C\CCO

conformer	shape	energy above the lowest (kcal/mol)
1	H11-O1-C2-C3 -180°; C2-C3-C4-C5 -180°; C4-C5-C6-C7 -178°; C6-C7-C8-C9 -98°; C7-C8-C9-O10 64°	0.00
2	H11-O1-C2-C3 0°; C2-C3-C4-C5 180°; C4-C5-C6-C7 179°; C6-C7-C8-C9 -84°; C7-C8-C9-O10 -59°	0.49
3	H11-O1-C2-C3 0°; C2-C3-C4-C5 180°; C4-C5-C6-C7 180°; C6-C7-C8-C9 -127°; C7-C8-C9-O10 -61°	1.18
4	H11-O1-C2-C3 -3°; C2-C3-C4-C5 -31°; C4-C5-C6-C7 -180°; C6-C7-C8-C9 -98°; C7-C8-C9-O10 64°	2.16
5	H11-O1-C2-C3 -1°; C2-C3-C4-C5 179°; C4-C5-C6-C7 -41°; C6-C7-C8-C9 -126°; C7-C8-C9-O10 65°	3.14

O/C=C/C=C\C=C/CCO

conformer	shape	energy above the lowest (kcal/mol)
1	H11-O1-C2-C3 0°; C2-C3-C4-C5 -179°; C4-C5-C6-C7 179°; C6-C7-C8-C9 88°; C7-C8-C9-O10 59°	0.00
2	H11-O1-C2-C3 0°; C2-C3-C4-C5 -180°; C4-C5-C6-C7 178°; C6-C7-C8-C9 -127°; C7-C8-C9-O10 -62°	0.59
3	H11-O1-C2-C3 180°; C2-C3-C4-C5 -180°; C4-C5-C6-C7 180°; C6-C7-C8-C9 -117°; C7-C8-C9-O10 -64°	1.42
4	H11-O1-C2-C3 0°; C2-C3-C4-C5 177°; C4-C5-C6-C7 -54°; C6-C7-C8-C9 -115°; C7-C8-C9-O10 65°	1.45
5	H11-O1-C2-C3 -1°; C2-C3-C4-C5 177°; C4-C5-C6-C7 -54°; C6-C7-C8-C9 -131°; C7-C8-C9-O10 -64°	2.10